Calculated effects of one substituent (gas phase, 298.15 K, machine-learned potential, ±0.5 kcal/mol)

Deprotonation enthalpy

substituent      molecule                   product                        deprotonation enthalpy (kcal/mol)
formyl           C=CCNS(=O)(=O)CC=O         C=CCNS(=O)(=O)[CH-]C=O         334.8
methylsulfonyl   C=CCNS(=O)(=O)CS(C)(=O)=O  C=CCNS(=O)(=O)[CH-]S(C)(=O)=O  335.0
cyano            C=CCNS(=O)(=O)CC#N         C=CCNS(=O)(=O)[CH-]C#N         337.1
acetyl           C=CCNS(=O)(=O)CC(C)=O      C=CCNS(=O)(=O)[CH-]C(C)=O      340.5
trifluoromethyl  C=CCNS(=O)(=O)CC(F)(F)F    C=CCNS(=O)(=O)[CH-]C(F)(F)F    345.9
ethynyl          C#CCS(=O)(=O)NCC=C         C#C[CH-]S(=O)(=O)NCC=C         348.6
phenyl           C=CCNS(=O)(=O)Cc1ccccc1    C=CCNS(=O)(=O)[CH-]c1ccccc1    353.6
methylthio       C=CCNS(=O)(=O)CSC          C=CCNS(=O)(=O)[CH-]SC          354.4
acetamido        C=CCNS(=O)(=O)CNC(C)=O     C=CCNS(=O)(=O)[CH-]NC(C)=O     360.6
hydroxymethyl    C=CCNS(=O)(=O)CCO          C=CCNS(=O)(=O)[CH-]CO          361.9
acetoxy          C=CCNS(=O)(=O)COC(C)=O     C=CCNS(=O)(=O)[CH-]OC(C)=O     362.1
aminomethyl      C=CCNS(=O)(=O)CCN          C=CCNS(=O)(=O)[CH-]CN          363.3
tert-butyl       C=CCNS(=O)(=O)CC(C)(C)C    C=CCNS(=O)(=O)[CH-]C(C)(C)C    364.7
fluoro           C=CCNS(=O)(=O)CF           C=CCNS(=O)(=O)[CH-]F           365.9
cyclopropyl      C=CCNS(=O)(=O)CC1CC1       C=CCNS(=O)(=O)[CH-]C1CC1       366.2
isopropyl        C=CCNS(=O)(=O)CC(C)C       C=CCNS(=O)(=O)[CH-]C(C)C       366.4
ethyl            C=CCNS(=O)(=O)CCC          C=CCNS(=O)(=O)[CH-]CC          366.9
amino            C=CCNS(=O)(=O)CN           C=CCNS(=O)(=O)[CH-]N           368.6
methyl           C=CCNS(=O)(=O)CC           C=CCNS(=O)(=O)[CH-]C           369.3
hydroxy          C=CCNS(=O)(=O)CO           C=CCNS(=O)(=O)[CH-]O           370.0

substituent     molecule                         product                             deprotonation enthalpy (kcal/mol)
methylsulfonyl  COP(=O)(CC(=O)NCS(C)(=O)=O)OC    COP(=O)(CC(=O)[N-]CS(C)(=O)=O)OC    332.8
carboxy         COP(=O)(CC(=O)NCC(=O)O)OC        COP(=O)(CC(=O)[N-]CC(=O)O)OC        333.9
nitro           COP(=O)(CC(=O)NC[N+](=O)[O-])OC  COP(=O)(CC(=O)[N-]C[N+](=O)[O-])OC  341.5
mercapto        COP(=O)(CC(=O)NCS)OC             COP(=O)(CC(=O)[N-]CS)OC             344.0
acetamido       COP(=O)(CC(=O)NCNC(C)=O)OC       COP(=O)(CC(=O)[N-]CNC(C)=O)OC       346.0
phenyl          COP(=O)(CC(=O)NCc1ccccc1)OC      COP(=O)(CC(=O)[N-]Cc1ccccc1)OC      347.9
acetoxy         COP(=O)(CC(=O)NCOC(C)=O)OC       COP(=O)(CC(=O)[N-]COC(C)=O)OC       348.5
H               CNC(=O)CP(=O)(OC)OC              C[N-]C(=O)CP(=O)(OC)OC              352.9

Proton affinity

substituent      molecule                  product                       proton affinity (kcal/mol)
cyano            N#Cc1ccc(CO)nn1           N#Cc1ccc(CO)n[nH+]1           208.4
nitro            O=[N+]([O-])c1ccc(CO)nn1  O=[N+]([O-])c1ccc(CO)n[nH+]1  208.6
trifluoromethyl  OCc1ccc(C(F)(F)F)nn1      OCc1ccc(C(F)(F)F)[nH+]n1      212.3
methylsulfonyl   CS(=O)(=O)c1ccc(CO)nn1    CS(=O)(=O)c1ccc(CO)n[nH+]1    214.5
chloro           OCc1ccc(Cl)nn1            OCc1ccc(Cl)[nH+]n1            216.3
carboxy          O=C(O)c1ccc(CO)nn1        O=C(O)c1ccc(CO)n[nH+]1        217.1
bromo            OCc1ccc(Br)nn1            OCc1ccc(Br)[nH+]n1            217.4
carbamoyl        NC(=O)c1ccc(CO)nn1        NC(=O)c1ccc(CO)n[nH+]1        217.5
hydroxy          OCc1ccc(O)nn1             OCc1ccc(O)[nH+]n1             217.9
mercapto         OCc1ccc(S)nn1             OCc1ccc(S)[nH+]n1             219.9
H                OCc1cccnn1                OCc1ccc[nH+]n1                220.9
methoxy          COc1ccc(CO)nn1            COc1ccc(CO)n[nH+]1            222.5
acetoxy          CC(=O)Oc1ccc(CO)nn1       CC(=O)Oc1ccc(CO)n[nH+]1       224.8
vinyl            C=Cc1ccc(CO)nn1           C=Cc1ccc(CO)n[nH+]1           225.3
cyclopropyl      OCc1ccc(C2CC2)nn1         OCc1ccc(C2CC2)[nH+]n1         226.5
hydroxymethyl    OCc1ccc(CO)nn1            OCc1ccc(CO)[nH+]n1            226.9
amino            Nc1ccc(CO)nn1             Nc1ccc(CO)n[nH+]1             227.2
isopropyl        CC(C)c1ccc(CO)nn1         CC(C)c1ccc(CO)n[nH+]1         228.0
acetamido        CC(=O)Nc1ccc(CO)nn1       CC(=O)Nc1ccc(CO)n[nH+]1       228.2
dimethylamino    CN(C)c1ccc(CO)nn1         CN(C)c1ccc(CO)n[nH+]1         233.8